Calculated positions (Å), relaxed positions (Å), forces (kcal/mol/Å, ±0.2) and work on the way back, half of force times distance (kcal/mol), distorted molecules. Atoms in the order of the SMILES, hydrogens last

O=Cc1cccc(/C=C/C2CCC2)c1

O1: at (-0.814, -1.181, 4.260); relaxed (-0.814, -1.181, 4.260); force (0.7, 0.1, 0.2); work (0.0)
C2: at (-1.921, -1.259, 3.779); relaxed (-1.921, -1.259, 3.779); force (-0.9, -0.4, 0.5); work (0.0)
C3: at (-2.252, -0.925, 2.378); relaxed (-2.252, -0.925, 2.378); force (0.1, 0.2, -0.5); work (0.0)
C4: at (-3.568, -1.055, 1.940); relaxed (-3.568, -1.055, 1.940); force (2.2, 0.3, 0.9); work (0.0)
C5: at (-3.889, -0.723, 0.630); relaxed (-3.889, -0.723, 0.630); force (80.9, 7.4, 27.6); work (0.0)
C6: at (-2.895, -0.270, -0.228); relaxed (-2.895, -0.270, -0.228); force (1.7, 0.0, 0.6); work (0.0)
C7: at (-1.564, -0.145, 0.193); relaxed (-1.564, -0.145, 0.193); force (0.1, 0.4, -0.9); work (0.0)
C8: at (-0.555, 0.328, -0.762); relaxed (-0.555, 0.328, -0.762); force (0.3, 0.0, -0.4); work (0.0)
C9: at (0.772, 0.242, -0.612); relaxed (0.772, 0.242, -0.612); force (-0.6, 0.1, -0.4); work (0.0)
C10: at (1.763, 0.739, -1.597); relaxed (1.763, 0.739, -1.597); force (-0.2, 0.3, 0.3); work (0.0)
C11: at (2.892, 1.678, -1.095); relaxed (2.892, 1.678, -1.095); force (-0.2, 0.2, -0.3); work (0.0)
C12: at (3.860, 0.966, -2.063); relaxed (3.860, 0.966, -2.063); force (-0.2, 0.2, -0.6); work (0.0)
C13: at (2.877, -0.223, -2.087); relaxed (2.877, -0.223, -2.087); force (0.0, -0.1, -0.1); work (0.0)
C14: at (-1.259, -0.471, 1.514); relaxed (-1.259, -0.471, 1.514); force (-1.0, -0.3, 0.8); work (0.0)
H15: at (-2.778, -1.600, 4.390); relaxed (-2.778, -1.600, 4.390); force (0.4, 0.1, -0.3); work (0.0)
H16: at (-4.330, -1.404, 2.625); relaxed (-4.330, -1.404, 2.625); force (-0.2, -0.1, 0.0); work (0.0)
H17: at (-4.825, -0.806, 0.306); relaxed (-4.906, -0.813, 0.278); force (-84.4, -7.5, -29.2); work (3.9)
H18: at (-3.147, -0.011, -1.249); relaxed (-3.147, -0.011, -1.249); force (0.0, -0.1, 0.4); work (0.0)
H19: at (-0.944, 0.769, -1.675); relaxed (-0.944, 0.769, -1.675); force (0.2, -0.1, 0.3); work (0.0)
H20: at (1.184, -0.223, 0.280); relaxed (1.184, -0.223, 0.280); force (0.2, -0.1, 0.3); work (0.0)
H21: at (1.256, 1.190, -2.452); relaxed (1.256, 1.190, -2.452); force (0.0, 0.0, -0.1); work (0.0)
H22: at (3.137, 1.454, -0.057); relaxed (3.137, 1.454, -0.057); force (0.1, 0.0, 0.3); work (0.0)
H23: at (2.739, 2.750, -1.202); relaxed (2.739, 2.750, -1.202); force (0.1, -0.3, 0.1); work (0.0)
H24: at (4.875, 0.781, -1.724); relaxed (4.875, 0.781, -1.724); force (0.4, -0.1, 0.2); work (0.0)
H25: at (3.894, 1.470, -3.028); relaxed (3.894, 1.470, -3.028); force (0.0, -0.1, 0.0); work (0.0)
H26: at (2.711, -0.745, -3.027); relaxed (2.711, -0.745, -3.027); force (0.1, 0.0, 0.2); work (0.0)
H27: at (3.119, -0.950, -1.312); relaxed (3.119, -0.950, -1.312); force (0.0, 0.0, 0.1); work (0.0)
H28: at (-0.256, -0.365, 1.903); relaxed (-0.256, -0.365, 1.903); force (0.4, 0.0, 0.0); work (0.0)

Sum of the work: 3.9 kcal/mol. Energy above the relaxed shape: 3.6 kcal/mol

CN(C[SiH3])C(=O)CC(=O)O

C1: at (1.855, -0.093, 0.442); relaxed (1.855, -0.093, 0.442); force (0.4, 1.2, -0.7); work (0.0)
N2: at (0.636, 0.096, -0.320); relaxed (0.636, 0.096, -0.320); force (-1.0, 1.9, -0.7); work (0.0)
C3: at (0.698, 1.071, -1.410); relaxed (0.698, 1.071, -1.410); force (0.7, 0.5, 0.2); work (0.0)
Si4: at (0.209, 2.802, -0.836); relaxed (0.209, 2.802, -0.836); force (0.2, 0.3, -0.2); work (0.0)
C5: at (-0.523, -0.550, -0.106); relaxed (-0.523, -0.550, -0.106); force (13.6, -14.5, 1.6); work (0.0)
O6: at (-1.517, -0.298, -0.799); relaxed (-1.517, -0.298, -0.799); force (0.7, -1.8, 6.7); work (0.0)
C7: at (-0.502, -1.639, 0.995); relaxed (-0.567, -1.582, 1.003); force (-97.3, 84.4, 12.4); work (5.6)
C8: at (-1.840, -2.419, 1.153); relaxed (-1.840, -2.419, 1.153); force (17.7, -8.9, -2.0); work (0.0)
O9: at (-1.864, -3.305, 1.966); relaxed (-1.864, -3.305, 1.966); force (-4.0, -0.1, 2.2); work (0.0)
O10: at (-2.874, -2.122, 0.382); relaxed (-2.874, -2.122, 0.382); force (3.6, 4.1, 2.2); work (0.0)
H11: at (2.608, -0.602, -0.161); relaxed (2.608, -0.602, -0.161); force (-0.2, 0.0, 0.0); work (0.0)
H12: at (1.670, -0.671, 1.338); relaxed (1.670, -0.671, 1.338); force (0.0, -0.2, 0.4); work (0.0)
H13: at (2.248, 0.879, 0.739); relaxed (2.248, 0.879, 0.739); force (0.0, -0.4, -0.2); work (0.0)
H14: at (0.026, 0.745, -2.202); relaxed (0.026, 0.745, -2.202); force (0.0, 0.0, -0.1); work (0.0)
H15: at (1.715, 1.066, -1.805); relaxed (1.715, 1.066, -1.805); force (-0.4, 0.1, 0.1); work (0.0)
H16: at (1.121, 3.212, 0.253); relaxed (1.121, 3.212, 0.253); force (0.0, 0.0, -0.1); work (0.0)
H17: at (-1.173, 2.788, -0.330); relaxed (-1.173, 2.788, -0.330); force (-0.1, 0.0, 0.1); work (0.0)
H18: at (0.342, 3.743, -1.964); relaxed (0.342, 3.743, -1.964); force (-0.1, 0.1, 0.1); work (0.0)
H19: at (-0.421, -1.089, 1.966); relaxed (-0.421, -1.089, 1.966); force (4.3, -12.7, -14.3); work (0.0)
H20: at (0.250, -2.294, 0.899); relaxed (0.250, -2.294, 0.899); force (61.6, -53.7, -7.8); work (0.0)
H21: at (-2.600, -1.377, -0.209); relaxed (-2.600, -1.377, -0.209); force (0.2, -0.4, -0.1); work (0.0)

Sum of the work: 5.6 kcal/mol. Energy above the relaxed shape: 5.3 kcal/mol

C=CC(=O)CCC(=O)O

C1: at (-2.416, 1.657, -1.018); relaxed (-2.253, 1.687, -0.896); force (306.8, -15.9, 275.3); work (41.6)
C2: at (-2.082, 0.452, -0.991); relaxed (-2.048, 0.371, -0.990); force (27.2, -154.5, 2.4); work (6.7)
C3: at (-0.945, -0.405, -0.183); relaxed (-0.979, -0.361, -0.275); force (-75.3, -96.1, -127.1); work (5.0)
O4: at (-0.790, -1.674, -0.430); relaxed (-0.868, -1.564, -0.419); force (-21.2, 127.3, 30.9); work (8.0)
C5: at (-0.122, 0.402, 0.603); relaxed (-0.047, 0.403, 0.644); force (59.9, -30.3, 116.9); work (4.6)
C6: at (1.090, -0.507, 1.134); relaxed (1.079, -0.476, 1.147); force (-69.6, -21.0, 69.7); work (0.5)
C7: at (1.945, -0.932, 0.114); relaxed (2.023, -0.844, 0.038); force (90.8, 87.8, -247.3); work (16.8)
O8: at (2.090, -0.310, -1.136); relaxed (2.080, -0.304, -1.036); force (-40.9, -63.6, 148.4); work (7.4)
O9: at (2.890, -1.789, 0.335); relaxed (2.849, -1.845, 0.395); force (-64.1, -23.1, 134.8); work (6.0)
H10: at (-2.963, 2.137, -1.487); relaxed (-3.050, 2.166, -1.445); force (-213.8, 178.5, -179.5); work (8.1)
H11: at (-1.486, 2.263, -0.217); relaxed (-1.633, 2.319, -0.278); force (-75.8, -15.9, -54.4); work (6.8)
H12: at (-2.709, -0.053, -1.671); relaxed (-2.673, -0.252, -1.616); force (-5.6, -46.7, -13.2); work (4.2)
H13: at (-0.758, 0.728, 1.515); relaxed (-0.634, 0.789, 1.480); force (27.7, -1.2, -32.8); work (2.3)
H14: at (0.397, 1.181, 0.113); relaxed (0.356, 1.261, 0.107); force (-4.3, 26.5, -16.7); work (1.2)
H15: at (1.699, 0.067, 1.829); relaxed (1.663, 0.044, 1.909); force (-0.3, 0.5, 4.0); work (0.2)
H16: at (0.795, -1.513, 1.684); relaxed (0.703, -1.392, 1.597); force (2.2, 51.4, -18.9); work (3.8)
H17: at (3.450, -1.936, -0.342); relaxed (3.427, -2.002, -0.362); force (56.1, -3.7, -92.5); work (0.4)

Sum of the work: 123.6 kcal/mol. Energy above the relaxed shape: 129.7 kcal/mol